Reaction thermochemistry (computed, gas phase, 298.15 K, ±4 kJ/mol):

{"reaction": "N#Cc1ccc(C(=CB(O)O)C2CC2)cc1Cl + hydrogen chloride, Cl ⇌ N#Cc1ccc(C(=CB(O)O)C2CC2)cc1 + chlorine, ClCl", "type": "reverse of the chlorination of the aromatic ring", "heat_of_reaction_kj_per_mol": 113.4}
{"reaction": "N#Cc1ccc(C2(C3CC3)CC=CCC2B(O)O)cc1 ⇌ N#Cc1ccc(C(=CB(O)O)C2CC2)cc1 + 1,3-butadiene, C=CC=C", "type": "reverse of the Diels-Alder reaction with 1,3-butadiene", "heat_of_reaction_kj_per_mol": 134.4}
{"reaction": "CCCC(=CB(O)O)c1ccc(C#N)cc1 ⇌ N#Cc1ccc(C(=CB(O)O)C2CC2)cc1 + hydrogen, [H][H]", "type": "reverse of the opening of the three-membered ring with hydrogen", "heat_of_reaction_kj_per_mol": 150.7}
{"reaction": "N#Cc1ccc(C(Br)(CB(O)O)C2CC2)cc1 ⇌ N#Cc1ccc(C(=CB(O)O)C2CC2)cc1 + hydrogen bromide, Br", "type": "reverse of the addition of hydrogen bromide to the C=C bond", "heat_of_reaction_kj_per_mol": 55.9}
{"reaction": "hydrogen cyanide, C#N + Cc1ccc(C(=CB(O)O)C2CC2)cc1 ⇌ N#Cc1ccc(C(=CB(O)O)C2CC2)cc1 + methane, C", "type": "reverse of the exchange of groups with methane", "heat_of_reaction_kj_per_mol": -38.3}
{"reaction": "N#Cc1ccc(C(CB(O)O)C2CC2)cc1 ⇌ N#Cc1ccc(C(=CB(O)O)C2CC2)cc1 + hydrogen, [H][H]", "type": "reverse of the hydrogenation of the C=C bond", "heat_of_reaction_kj_per_mol": 105.5}
{"reaction": "N#Cc1ccc(C(=CB(O)O)C2CC2)cc1[N+](=O)[O-] + water, O ⇌ N#Cc1ccc(C(=CB(O)O)C2CC2)cc1 + nitric acid, O[N+](=O)[O-]", "type": "reverse of the nitration of the aromatic ring with nitric acid", "heat_of_reaction_kj_per_mol": 99.5}
{"reaction": "N#Cc1ccc(C(=CB(O)O)C2(Cl)CC2)cc1 + hydrogen chloride, Cl ⇌ N#Cc1ccc(C(=CB(O)O)C2CC2)cc1 + chlorine, ClCl", "type": "reverse of the chlorination of a saturated carbon", "heat_of_reaction_kj_per_mol": 125.4}